Geometry and vibrations (calculated, isolated molecules, Å, at the energy minimum)

Cc1ccc(CC(=O)/C=C(\O)[C@H]2CO2)cc1, C13H14O3

Frequencies (harmonic, cm-1): 14, 16, 28, 34, 73, 103, 132, 137, 174, 255, 281, 305, 316, 372, 396, 413, 444, 474, 514, 532, 629, 652, 678, 717, 729, 786, 819, 826, 852, 855, 873, 893, 922, 940, 952, 965, 969, 988, 1011, 1036, 1042, 1065, 1100, 1122, 1140, 1161, 1172, 1196, 1204, 1222, 1244, 1267, 1274, 1304, 1328, 1350, 1387, 1418, 1431, 1445, 1474, 1478, 1495, 1503, 1527, 1554, 1624, 1657, 1665, 1698, 3040, 3058, 3105, 3116, 3121, 3128, 3161, 3167, 3167, 3182, 3185, 3203, 3219, 3232
Zero-point energy: 638.4 kJ/mol
Entropy at 298.15 K (vibrations below 60 cm^-1 counted as 60): 521.9 J/(mol K)
Rotational constants (GHz): 0.790, 0.298, 0.250

30
Cc1ccc(CC(=O)/C=C(\O)[C@H]2CO2)cc1 C13H14O3
H 2.8395 -2.3519 0.8580
C -0.8807 -2.1290 0.5593
H 0.4360 -0.1819 1.9599
C 3.0352 0.3591 2.4980
H -1.5607 2.6209 -3.5224
H -0.8949 0.0657 -3.5442
O 2.1221 1.2787 3.0769
C -2.1000 0.0433 0.1119
C -0.8829 -0.9808 -1.6787
C -2.0317 1.1192 -2.0583
O 3.3508 -1.6504 1.3401
C -1.3125 -1.0052 -0.3502
C -1.2382 0.0649 -2.5174
C -2.4556 1.0915 -0.7334
H -1.0919 -3.1001 0.1152
C 2.8896 1.7152 1.9559
H 3.6458 2.4562 2.1778
H -2.8712 3.0627 -2.4269
C -2.4247 2.2389 -2.9800
H 3.9088 0.1235 3.0935
C 0.6088 -2.0516 0.8090
O 1.3626 -2.9183 0.3460
C 1.1080 -0.9266 1.5648
H -1.4048 -2.0534 1.5130
H 2.3252 1.8441 1.0416
H -3.1508 1.8982 -3.7185
H -3.0705 1.8975 -0.3543
H -2.4411 0.0440 1.1394
C 2.4410 -0.7890 1.7754
H -0.2612 -1.7855 -2.0512

Cc1ccc(CC(=O)/C=C(/O)CC#N)cc1, C13H13NO2

Frequencies (harmonic, cm-1): 14, 19, 22, 32, 52, 102, 122, 140, 176, 189, 265, 286, 346, 361, 368, 398, 413, 445, 456, 466, 514, 535, 584, 642, 653, 704, 729, 788, 825, 827, 844, 855, 872, 932, 943, 959, 969, 981, 987, 1011, 1041, 1065, 1109, 1135, 1203, 1209, 1221, 1224, 1245, 1266, 1302, 1315, 1324, 1336, 1351, 1418, 1430, 1437, 1446, 1478, 1497, 1502, 1554, 1623, 1664, 1668, 1738, 2294, 3040, 3055, 3089, 3106, 3121, 3126, 3128, 3165, 3167, 3182, 3184, 3199, 3749
Zero-point energy: 605.5 kJ/mol
Entropy at 298.15 K (vibrations below 60 cm^-1 counted as 60): 534.1 J/(mol K)
Rotational constants (GHz): 1.030, 0.231, 0.217

29
Cc1ccc(CC(=O)/C=C(/O)CC#N)cc1 C13H13NO2
H -1.4218 0.7057 1.3679
H 2.5321 -1.8649 -1.7690
O -3.7441 0.7574 0.4454
C -1.4996 1.3089 0.4744
O -0.2836 2.6655 -1.0387
C 1.7506 -1.9344 1.5129
C 1.4086 0.2828 0.6074
C -4.3457 2.0969 -1.8081
H 2.1181 -4.4905 0.8118
C 2.2088 -1.5165 -0.7964
C 2.6227 -3.8346 0.1049
H 1.0437 -0.2591 2.6498
H 0.7931 1.9417 1.8100
H 3.6961 -3.9280 0.2740
C 1.8298 -0.1909 -0.6357
N -5.4674 1.9636 -2.0569
H 2.4151 -4.1919 -0.9021
H -2.2980 1.8274 -2.1783
C -0.2985 1.9702 -0.0328
C 2.1783 -2.4096 0.2757
C 0.9730 1.7193 0.7571
H 1.7317 2.4005 0.3768
C 1.3701 -0.6062 1.6774
H -2.6770 3.2318 -1.2348
H 1.8560 0.4853 -1.4811
H 1.7138 -2.6088 2.3587
C -2.9507 2.1892 -1.3861
H -4.5502 0.8892 -0.0681
C -2.7050 1.3997 -0.1161

Cc1ccc(CC(=O)/C=C(/O)N(C)C)cc1, C13H17NO2

Frequencies (harmonic, cm-1): 6, 18, 24, 32, 64, 86, 132, 156, 192, 200, 253, 265, 292, 300, 314, 361, 361, 394, 413, 448, 459, 482, 507, 540, 634, 651, 687, 702, 727, 770, 779, 800, 831, 853, 868, 936, 957, 972, 986, 1007, 1034, 1042, 1065, 1092, 1105, 1130, 1133, 1174, 1198, 1202, 1218, 1227, 1243, 1254, 1287, 1299, 1326, 1348, 1367, 1417, 1444, 1449, 1454, 1482, 1488, 1492, 1495, 1504, 1506, 1511, 1545, 1553, 1622, 1645, 1663, 1719, 3022, 3032, 3038, 3060, 3090, 3103, 3104, 3122, 3125, 3138, 3153, 3164, 3166, 3182, 3184, 3203, 3794
Zero-point energy: 729.0 kJ/mol
Entropy at 298.15 K (vibrations below 60 cm^-1 counted as 60): 544.9 J/(mol K)
Rotational constants (GHz): 0.936, 0.275, 0.264

33
Cc1ccc(CC(=O)/C=C(/O)N(C)C)cc1 C13H17NO2
H 0.1530 -1.8007 2.6692
H -2.7013 0.5814 0.2255
H 0.0145 -2.6322 -0.8855
C 2.8071 1.8025 0.8373
H 2.9945 3.8373 0.1701
H -4.0725 -1.6519 -2.4485
H 2.7464 -1.5313 0.1803
H -2.0456 -1.8713 -3.3779
H -2.6276 1.4892 -1.3104
O -1.8682 -1.1445 1.3567
H 0.9614 -2.6285 1.3204
C 0.8982 0.7300 1.8790
C -1.6923 -1.6313 -1.5324
H 1.3340 2.8202 2.0220
H 4.4138 2.8388 -0.1445
C -3.9296 -0.7299 -1.8937
H -0.0020 0.7986 2.4766
H -1.1688 0.7297 -0.6414
O -1.7538 -2.4179 -2.6413
H 4.0783 0.4886 -0.2789
C 0.4254 -1.7272 1.6180
C -2.2445 0.6276 -0.7629
H 4.0768 3.4106 1.4876
C -0.8595 -1.5817 0.8149
C 1.6486 1.8668 1.6159
C 3.6186 3.0389 0.5708
C 1.2845 -0.5127 1.3704
C 2.4336 -0.5791 0.5897
H -4.5348 -0.7760 -0.9850
H -4.2707 0.1096 -2.4983
C -0.7763 -1.9616 -0.5831
C 3.1858 0.5639 0.3291
N -2.5268 -0.5558 -1.5496

Cc1ccc(CC(=O)/C=C(\O)N(C)C)cc1, C13H17NO2

Frequencies (harmonic, cm-1): 19, 25, 37, 38, 46, 80, 103, 126, 138, 176, 192, 233, 279, 302, 312, 362, 372, 414, 416, 470, 492, 560, 573, 585, 634, 652, 724, 727, 759, 781, 824, 854, 865, 874, 934, 962, 973, 984, 1010, 1040, 1042, 1064, 1096, 1119, 1128, 1134, 1170, 1193, 1197, 1202, 1217, 1230, 1245, 1282, 1309, 1324, 1331, 1348, 1417, 1443, 1448, 1454, 1462, 1485, 1496, 1500, 1503, 1510, 1515, 1532, 1557, 1580, 1607, 1623, 1666, 1710, 2362, 3031, 3035, 3038, 3050, 3095, 3096, 3104, 3105, 3126, 3146, 3164, 3165, 3180, 3183, 3190, 3270
Zero-point energy: 726.3 kJ/mol
Entropy at 298.15 K (vibrations below 60 cm^-1 counted as 60): 553.3 J/(mol K)
Rotational constants (GHz): 0.854, 0.282, 0.230

33
Cc1ccc(CC(=O)/C=C(\O)N(C)C)cc1 C13H17NO2
C 2.3948 1.4252 -0.9215
C 1.1612 -0.3791 0.8910
H 4.9902 0.4741 1.0368
C -0.8500 -1.6274 1.8192
H 5.0819 0.9499 -0.6674
H 1.7253 2.1700 -0.4875
C 2.5321 -0.0935 0.9542
H 1.8052 0.7243 -1.5094
C 0.6279 -1.2762 1.8326
H 4.6342 2.1438 0.5640
H -4.0861 1.8563 -2.3278
H -1.2927 -2.5910 -0.6805
C -1.7793 -1.6370 -0.5206
C -2.5038 -1.0519 -1.5516
C -3.9591 0.7859 -2.4782
H -2.5801 -1.5579 -2.5058
N 3.1539 0.7305 0.0983
H -4.9519 0.3360 -2.5173
C 4.5468 1.0965 0.2700
H 2.6107 -1.2451 2.4131
C -3.1406 0.1769 -1.3746
H -2.2192 0.7224 1.8516
C -3.0230 0.8026 -0.1354
H -3.5074 1.7573 0.0260
H -1.2403 -1.3410 2.7973
H 0.5271 0.0767 0.1535
H 3.0952 1.9271 -1.5829
C -2.2975 0.2169 0.8972
O 3.2770 -0.6461 1.8793
H -0.9018 -2.7164 1.7752
H -3.4900 0.6300 -3.4486
O 1.3255 -1.8280 2.7287
C -1.6661 -1.0120 0.7211

Cc1ccc(CC(=O)/C=C(/O)S)cc1, C11H12O2S

Frequencies (harmonic, cm-1): 15, 26, 33, 34, 99, 143, 160, 183, 260, 292, 357, 360, 373, 389, 413, 439, 464, 513, 576, 609, 636, 652, 683, 712, 732, 788, 813, 829, 854, 869, 934, 944, 962, 974, 986, 1011, 1041, 1065, 1114, 1136, 1201, 1204, 1221, 1226, 1244, 1294, 1306, 1327, 1350, 1418, 1430, 1445, 1479, 1497, 1502, 1554, 1576, 1624, 1663, 1683, 2197, 3039, 3058, 3106, 3123, 3128, 3165, 3168, 3181, 3185, 3200, 3807
Zero-point energy: 532.8 kJ/mol
Entropy at 298.15 K (vibrations below 60 cm^-1 counted as 60): 497.1 J/(mol K)
Rotational constants (GHz): 1.173, 0.282, 0.267

26
Cc1ccc(CC(=O)/C=C(/O)S)cc1 C11H12O2S
H -1.7031 -1.6640 -4.6066
H -1.9322 -0.2808 -1.4716
S -0.2431 0.3856 -4.7137
H 1.7486 1.5635 0.1355
C -0.6562 1.4604 -1.7247
H 2.8978 -0.0402 1.6103
H -0.5280 2.8676 -0.1515
C 1.7930 -1.9085 3.2548
O 0.0968 2.1566 -2.4165
H -2.0281 -0.0142 1.3707
H 1.8579 -1.5005 4.2642
C -1.1946 -0.2678 -3.4205
C -0.2219 0.8930 0.6530
H -0.8782 -1.6226 2.8354
C -0.2960 -0.9237 2.2485
C -1.3113 0.2563 -2.1742
O -1.8732 -1.3983 -3.6978
H 0.1656 1.4236 -3.8988
C -0.9083 1.8564 -0.2830
H 2.8064 -2.1120 2.9140
H -1.9823 1.8540 -0.0927
C 1.0943 -0.9478 2.3346
H 1.2562 -2.8537 3.3153
C -0.9463 -0.0159 1.4195
C 1.8163 -0.0369 1.5629
C 1.1702 0.8701 0.7330